**Proton affinities (calculated, isolated molecules, 298.15 K, ±1.9 kJ/mol)**

C=CCOC(C#N)C=C:

{"ion_formed": "C=CCOC(C#[NH+])C=C", "atom": "N", "proton_affinity_kj_per_mol": 794.2}
{"ion_formed": "C=CC[OH+]C(C#N)C=C", "atom": "O", "proton_affinity_kj_per_mol": 775.8}

C=C=Cc1ccncc1:

{"ion_formed": "C=C=Cc1cc[nH+]cc1", "atom": "N", "proton_affinity_kj_per_mol": 957.1}

Oc1ccco1 (2-hydroxyfuran):

{"ion_formed": "[OH2+]c1ccco1", "atom": "O", "proton_affinity_kj_per_mol": 698.4}

COOCO:

{"ion_formed": "COOC[OH2+]", "atom": "O", "proton_affinity_kj_per_mol": 773.6}
{"ion_formed": "C[OH+]OCO", "atom": "O", "proton_affinity_kj_per_mol": 755.6}
{"ion_formed": "CO[OH+]CO", "atom": "O", "proton_affinity_kj_per_mol": 754.7}

CO[SiH2]CF:

{"ion_formed": "C[OH+][SiH2]CF", "atom": "O", "proton_affinity_kj_per_mol": 793.5}

C=CC=NC(F)(F)F:

{"ion_formed": "C=CC=[NH+]C(F)(F)F", "atom": "N", "proton_affinity_kj_per_mol": 847.5}

OC1CCC(Cl)CC1:

{"ion_formed": "[OH2+]C1CCC(Cl)CC1", "atom": "O", "proton_affinity_kj_per_mol": 795.0}